Tautomeric equilibria (computed, isolated molecules, 298.15 K, ±1.7 kJ/mol)

tautomer A: tautomer B | ΔH (A to B) (kJ/mol) | ΔG (A to B) (kJ/mol)
O=C(Cl)CC(=O)C1CC1: O=C(Cl)CC(O)=C1CC1 | 89 | 89
O=C(Cl)CC(=O)C1CC1: O=C(Cl)C=C(O)C1CC1 | -4 | 1
O=C(Cl)CC(=O)C1CC1: O=C(C=C(O)Cl)C1CC1 | 12 | 18
O=C(Cl)CC(=O)C1CC1: OC(Cl)=CC(O)=C1CC1 | 140 | 141